Enthalpies of isomers (calculated, gas phase, 298.15 K, machine-learned potential, ±0.3 kcal/mol)

C7H12N2O3

| isomer | relative enthalpy (kcal/mol) |
| --- | --- |
| NC(=O)[C@H]1CCCC[C@H]1[N+](=O)[O-] | 1.9 |
| NC(=O)[C@H]1CCCC[C@@H]1[N+](=O)[O-] | 0.0 |

C6H4BrNO

| isomer | relative enthalpy (kcal/mol) |
| --- | --- |
| CC#Cc1cc(Br)no1 | 64.2 |
| C#CCc1cc(Br)no1 | 68.3 |
| O=Cc1ccc(Br)cn1 | 0.0 |
| O=Cc1cncc(Br)c1 | 1.6 |